# Acidities, calculated (isolated molecules, 298.15 K, ±0.5 kcal/mol)

## O=CC=CCCO

| ion formed | atom | deprotonation enthalpy (kcal/mol) |
| --- | --- | --- |
| O=CC=CCC[O-] | O | 363.8 |

## O=CC=CN[N+](=O)[O-]

| ion formed | atom | deprotonation enthalpy (kcal/mol) |
| --- | --- | --- |
| O=CC=C[N-][N+](=O)[O-] | N | 320.6 |

## O=CC=CO

| ion formed | atom | deprotonation enthalpy (kcal/mol) |
| --- | --- | --- |
| O=CC=C[O-] | O | 336.2 |

## O=CC=COS(=O)(=O)O

| ion formed | atom | deprotonation enthalpy (kcal/mol) |
| --- | --- | --- |
| O=CC=COS(=O)(=O)[O-] | O | 294.5 |

## O=CC=CP(=O)(O)O

| ion formed | atom | deprotonation enthalpy (kcal/mol) |
| --- | --- | --- |
| O=CC=CP(=O)([O-])O | O | 320.1 |

## O=P(O)(O)C=CBr

| ion formed | atom | deprotonation enthalpy (kcal/mol) |
| --- | --- | --- |
| O=P([O-])(O)C=CBr | O | 323.2 |

## O=S(=O)(O)OC=CCl

| ion formed | atom | deprotonation enthalpy (kcal/mol) |
| --- | --- | --- |
| O=S(=O)([O-])OC=CCl | O | 302.1 |

## O=S(=O)(O)OC=CF

| ion formed | atom | deprotonation enthalpy (kcal/mol) |
| --- | --- | --- |
| O=S(=O)([O-])OC=CF | O | 304.0 |